Enthalpies of isomers (calculated, gas phase, 298.15 K)

C5H9F3N2O2 (±2 kJ/mol):

isomer: relative enthalpy (kJ/mol)
NC[C@H](N)C(=O)OCC(F)(F)F: 0
CC(C)NC(=O)NOC(F)(F)F: 76
NCCOC(=O)[C@H](N)C(F)(F)F: 1

C10H12O2 (±0.9 kJ/mol):

OCC[C@H]1O[C@H]1c1ccccc1: 2
OCC[C@H]1O[C@@H]1c1ccccc1: 0